Reaction energies (calculated, isolated molecules, 298.15 K, ±0.02 eV)

{"reaction": "Nc1conn1 + O[N+](=O)[O-] (nitric acid) ⇌ Nc1nnoc1[N+](=O)[O-] + O (water)", "heat_of_reaction_ev": -1.028}
{"reaction": "Nc1conn1 + ClCl (chlorine) ⇌ Nc1nnoc1Cl + Cl (hydrogen chloride)", "heat_of_reaction_ev": -1.078}